Computed geometry (isolated molecules, Å, at the energy minimum)

CC(C)(C)[C@@H]1C[C@@H]1/C=C/C1CCC1, C13H22:

35
C13H22
C -0.6925 -2.4652 1.2210
C 0.7219 -2.0108 1.5809
C 0.6360 -0.7840 2.4859
C 1.4342 -3.1233 2.3544
C 1.4968 -1.8048 0.2873
C 2.6386 -0.8558 0.0962
C 1.3681 -0.6626 -0.7040
C 0.5426 0.5429 -0.5058
C -0.2863 1.0311 -1.4339
C -1.0995 2.2644 -1.2869
C -0.9744 3.3736 -2.3646
C -2.4936 3.6149 -2.2394
C -2.6120 2.2040 -1.6254
H -1.2663 -2.6951 2.1203
H -1.2154 -1.6855 0.6664
H -0.6633 -3.3621 0.6000
H 1.6212 -0.3745 2.7095
H 0.1775 -1.0737 3.4324
H 0.0197 -0.0005 2.0517
H 1.4926 -4.0362 1.7602
H 2.4499 -2.8222 2.6140
H 0.8990 -3.3529 3.2770
H 1.6331 -2.7517 -0.2250
H 3.5279 -1.1966 -0.4126
H 2.8141 -0.1220 0.8701
H 1.4097 -0.9827 -1.7374
H 0.6493 1.0812 0.4290
H -0.3830 0.5049 -2.3815
H -0.9575 2.6961 -0.2942
H -0.2964 4.1992 -2.1596
H -0.7223 2.9365 -3.3313
H -3.0521 3.8219 -3.1489
H -2.7128 4.3878 -1.5045
H -2.7959 1.4551 -2.3965
H -3.3092 2.0485 -0.8049

Rotational constants (GHz): 1.727, 0.317, 0.293

C#CC=C=CCCC(=O)O, C8H8O2:

18
C8H8O2
C 3.1408 -3.6315 0.8783
C 2.2445 -2.8640 1.1310
C 1.1913 -1.9630 1.4729
C 0.5248 -1.2622 0.5803
C -0.1270 -0.5518 -0.2995
C 0.2960 0.8296 -0.7259
C -0.6588 1.9062 -0.2255
C -2.0327 1.7919 -0.8251
O -2.3436 1.0789 -1.7431
O -2.9096 2.6146 -0.2156
H 3.9256 -4.3062 0.6435
H 0.9393 -1.8646 2.5221
H -1.0269 -0.9576 -0.7478
H 1.2939 1.0368 -0.3435
H 0.3370 0.8669 -1.8146
H -0.7550 1.8786 0.8598
H -0.2856 2.9007 -0.4786
H -3.7537 2.4964 -0.6691

Rotational constants (GHz): 4.823, 0.433, 0.429

COC(=O)/C=C\CN(C)C, C7H13NO2:

23
C7H13NO2
C -0.1672 2.3198 3.7324
O -0.5217 2.4745 2.3558
C -0.0324 1.5150 1.5485
O 0.6442 0.5973 1.9501
C -0.4273 1.7573 0.1505
C -0.1852 0.8943 -0.8426
C 0.5042 -0.4324 -0.7521
N 0.2614 -1.2190 -1.9539
C 1.1631 -2.3559 -1.9963
C -1.1146 -1.6841 -1.9827
H -0.5532 1.3807 4.1199
H 0.9136 2.3320 3.8470
H -0.6171 3.1608 4.2467
H -0.9299 2.6922 -0.0488
H -0.4928 1.1750 -1.8437
H 0.2058 -0.9663 0.1602
H 1.5795 -0.2615 -0.6633
H 1.0339 -3.0246 -1.1312
H 2.1941 -2.0076 -2.0110
H 0.9792 -2.9312 -2.9020
H -1.2941 -2.2359 -2.9035
H -1.3438 -2.3421 -1.1297
H -1.7998 -0.8383 -1.9504

Rotational constants (GHz): 3.637, 0.528, 0.497

C=C/C=C(/CO)C(=O)CC, C8H12O2:

22
C8H12O2
C 3.8212 -0.4931 0.2106
C 2.4993 -0.5577 0.0022
C 1.6335 0.5618 0.3271
C 0.2950 0.6479 0.1793
C -0.4270 1.8874 0.6244
O -1.1412 2.5018 -0.4428
C -0.5268 -0.4590 -0.4064
O -0.0699 -1.2297 -1.2275
C -1.9536 -0.5842 0.0806
C -2.6813 -1.7629 -0.5373
H 4.2818 0.3990 0.6149
H 4.4678 -1.3254 -0.0240
H 2.0513 -1.4435 -0.4206
H 2.1350 1.4154 0.7759
H -1.1812 1.6579 1.3757
H 0.2861 2.5841 1.0711
H -0.5130 2.6899 -1.1436
H -2.4612 0.3570 -0.1411
H -1.9259 -0.6623 1.1718
H -2.7163 -1.6668 -1.6200
H -2.1731 -2.6975 -0.3101
H -3.7006 -1.8198 -0.1601

Rotational constants (GHz): 1.663, 0.896, 0.630